Calculated electron affinities of radicals (gas phase, 298.15 K, ±0.5 kcal/mol):

| radical | anion | electron affinity (kcal/mol) |
| --- | --- | --- |
| [CH2]C(=O)OC(N)C(=O)O | [CH2-]C(=O)OC(N)C(=O)O | 53.0 |
| CC(=O)O[C](N)C(=O)O | CC(=O)O[C-](N)C(=O)O | 36.3 |
| CC(=O)OC(N)C([O])=O | CC(=O)OC(N)C(=O)[O-] | 88.9 |